Conformers, computed (gas phase, atoms numbered as in the SMILES, hydrogens last, from a machine-learned potential, ±0.4 kJ/mol):

C/N=C(/CCC(C)=O)C(=O)O

conformer	shape	ΔE (kJ/mol)
1	N2-C3-C4-C5 -46°; C3-C4-C5-C6 -64°; C4-C5-C6-C7 178°; N2-C3-C9-O10 -65°; C3-C9-O11-H22 -2°; hydrogen bond O11-H···O8 1.81 Å	0.00
2	N2-C3-C4-C5 118°; C3-C4-C5-C6 -56°; C4-C5-C6-C7 -98°; N2-C3-C9-O10 90°; C3-C9-O11-H22 -5°; hydrogen bond O11-H···O8 1.78 Å	7.29
3	N2-C3-C4-C5 49°; C3-C4-C5-C6 64°; C4-C5-C6-C7 -178°; N2-C3-C9-O10 -30°; C3-C9-O11-H22 179°	13.49
4	N2-C3-C4-C5 3°; C3-C4-C5-C6 179°; C4-C5-C6-C7 180°; N2-C3-C9-O10 -45°; C3-C9-O11-H22 179°	14.10

CCCC(=N)OCCCl

conformer	shape	ΔE (kJ/mol)
1	C1-C2-C3-C4 59°; C2-C3-C4-N5 -121°; C3-C4-O6-C7 -175°; C4-O6-C7-C8 175°; O6-C7-C8-Cl9 -66°	0.00
2	C1-C2-C3-C4 -178°; C2-C3-C4-N5 -108°; C3-C4-O6-C7 -175°; C4-O6-C7-C8 76°; O6-C7-C8-Cl9 60°	0.10
3	C1-C2-C3-C4 -179°; C2-C3-C4-N5 -111°; C3-C4-O6-C7 -176°; C4-O6-C7-C8 -81°; O6-C7-C8-Cl9 -173°	1.56
4	C1-C2-C3-C4 64°; C2-C3-C4-N5 75°; C3-C4-O6-C7 179°; C4-O6-C7-C8 -78°; O6-C7-C8-Cl9 -64°	1.81
5	C1-C2-C3-C4 61°; C2-C3-C4-N5 77°; C3-C4-O6-C7 179°; C4-O6-C7-C8 -81°; O6-C7-C8-Cl9 -176°	3.33

O=C(c1ccnnc1)c1cnc[nH]1

conformer	shape	ΔE (kJ/mol)
1	O1-C2-C3-C4 -31°; O1-C2-C9-C10 169°	0.00
2	O1-C2-C3-C4 145°; O1-C2-C9-C10 169°	0.91
3	O1-C2-C3-C4 -35°; O1-C2-C9-C10 -12°	18.30
4	O1-C2-C3-C4 -139°; O1-C2-C9-C10 15°	21.13

NS(=O)(=O)[C@H]1CCCCC[C@H]1/N=N/[C@H]1CCCCN1

conformer	shape	ΔE (kJ/mol)
1	H20-N1-S2-O3 -54°; N1-S2-C5-C6 161°; C10-C11-N12-N13 -119°; N12-N13-C14-C15 -109°; N13 on C14 equatorial; hydrogen bond N1-H···N19 2.14 Å	0.00
2	H20-N1-S2-O3 117°; N1-S2-C5-C6 158°; C10-C11-N12-N13 15°; N12-N13-C14-C15 135°; N13 on C14 equatorial; hydrogen bond N1-H···N19 2.00 Å	7.77
3	H20-N1-S2-O3 160°; N1-S2-C5-C6 -50°; C10-C11-N12-N13 -102°; N12-N13-C14-C15 -108°; N13 on C14 equatorial; hydrogen bond N1-H···N19 2.19 Å	11.14
4	H20-N1-S2-O3 159°; N1-S2-C5-C6 -83°; C10-C11-N12-N13 -121°; N12-N13-C14-C15 106°; N13 on C14 equatorial	15.05